**Bonds broken and formed, computed (isolated molecules, 298.15 K, bond dissociation enthalpies in kcal/mol, machine-learned potential, ±0.5 kcal/mol)**

[N-]=[N+]=NC(=O)CC(N)=O + hydrogen ([H][H]) → formamide (NC=O) + CC(=O)N=[N+]=[N-]: ΔH -4.8 kcal/mol
  broken: C-C in [N-]=[N+]=NC(=O)CC(N)=O 82.5, H-H in hydrogen ([H][H]) 104.1
  formed: C-H in formamide (NC=O) 93.8, C-H in CC(=O)N=[N+]=[N-] 97.6